Vibrations (computed, gas phase, harmonic)

CC(=O)[C@@H]1C[C@H]1C(=O)O, C6H8O3

Vibrational wavenumbers, cm⁻¹: 43, 65, 122, 141, 169, 246, 315, 353, 447, 589, 599, 616, 638, 757, 805, 839, 887, 946, 956, 981, 1056, 1075, 1094, 1128, 1142, 1176, 1203, 1228, 1305, 1381, 1407, 1450, 1472, 1484, 1498, 1765, 1807, 3043, 3112, 3157, 3167, 3198, 3221, 3264, 3770
Zero-point energy: 84.5 kcal/mol
Entropy at 298.15 K (vibrations below 60 cm^-1 counted as 60): 398.3 J/(mol K)
Rotational constants (GHz): 3.394, 0.890, 0.866

CO[C@@H]1CCC[C@H](C(=O)O)N1, C7H13NO3

Vibrational wavenumbers, cm⁻¹: 63, 102, 122, 169, 184, 215, 265, 325, 333, 403, 424, 459, 525, 563, 586, 647, 693, 738, 764, 831, 851, 897, 918, 938, 959, 1063, 1079, 1094, 1115, 1131, 1162, 1182, 1188, 1191, 1223, 1240, 1303, 1328, 1342, 1369, 1382, 1390, 1395, 1401, 1413, 1479, 1482, 1491, 1501, 1506, 1510, 1524, 1801, 3006, 3024, 3038, 3052, 3055, 3058, 3078, 3101, 3112, 3117, 3140, 3542, 3760
Zero-point energy: 130.6 kcal/mol
Entropy at 298.15 K (vibrations below 60 cm^-1 counted as 60): 417.3 J/(mol K)
Rotational constants (GHz): 1.351, 1.247, 0.859

CC(C)[C@@H](N)C(=O)NCO, C6H14N2O2

Vibrational wavenumbers, cm⁻¹: 44, 67, 87, 121, 176, 215, 235, 250, 259, 292, 312, 330, 404, 501, 510, 557, 582, 625, 632, 790, 826, 866, 901, 933, 977, 982, 1049, 1057, 1091, 1095, 1116, 1173, 1210, 1225, 1244, 1292, 1312, 1357, 1376, 1408, 1410, 1416, 1427, 1447, 1492, 1505, 1508, 1514, 1518, 1544, 1662, 1723, 3026, 3028, 3047, 3064, 3069, 3096, 3103, 3112, 3118, 3147, 3510, 3600, 3608, 3786
Zero-point energy: 132.9 kcal/mol
Entropy at 298.15 K (vibrations below 60 cm^-1 counted as 60): 442.7 J/(mol K)
Rotational constants (GHz): 2.765, 0.695, 0.655

C1C[C@@H](/N=N/[C@@H]2CC[C@H]3CCSC[C@@H]3N2)CN1, C12H22N4S

Vibrational wavenumbers, cm⁻¹: 12, 41, 45, 70, 100, 116, 157, 205, 219, 249, 260, 284, 308, 331, 352, 389, 393, 445, 457, 503, 511, 547, 579, 660, 692, 695, 775, 778, 787, 817, 819, 847, 853, 856, 895, 916, 920, 936, 952, 963, 998, 1003, 1009, 1020, 1052, 1072, 1083, 1088, 1102, 1118, 1128, 1139, 1155, 1172, 1182, 1196, 1216, 1219, 1229, 1242, 1261, 1266, 1273, 1310, 1314, 1319, 1320, 1322, 1326, 1343, 1354, 1366, 1375, 1379, 1382, 1386, 1404, 1421, 1468, 1474, 1479, 1481, 1482, 1486, 1495, 1498, 1500, 1513, 1600, 2934, 2957, 3003, 3016, 3020, 3037, 3041, 3042, 3050, 3054, 3067, 3070, 3073, 3094, 3096, 3104, 3107, 3116, 3119, 3133, 3496, 3515
Zero-point energy: 217.2 kcal/mol
Entropy at 298.15 K (vibrations below 60 cm^-1 counted as 60): 529.3 J/(mol K)
Rotational constants (GHz): 1.198, 0.169, 0.159

C1C[C@@H](/N=N/[C@H]2CC[C@@H]3CCSC[C@@H]3N2)CN1, C12H22N4S

Vibrational wavenumbers, cm⁻¹: 22, 38, 47, 82, 102, 122, 153, 174, 239, 246, 281, 292, 311, 338, 350, 378, 397, 454, 460, 518, 526, 564, 594, 605, 658, 692, 718, 757, 779, 794, 837, 856, 864, 897, 916, 921, 938, 941, 945, 964, 980, 998, 1003, 1029, 1039, 1066, 1088, 1100, 1104, 1113, 1123, 1136, 1152, 1158, 1172, 1192, 1218, 1230, 1238, 1251, 1257, 1265, 1268, 1287, 1305, 1318, 1322, 1328, 1332, 1345, 1360, 1368, 1371, 1381, 1388, 1401, 1407, 1415, 1444, 1466, 1476, 1480, 1484, 1490, 1493, 1505, 1508, 1528, 1607, 2925, 2957, 2974, 3018, 3024, 3033, 3043, 3044, 3048, 3051, 3071, 3073, 3073, 3074, 3092, 3101, 3102, 3104, 3108, 3132, 3541, 3548
Zero-point energy: 217.1 kcal/mol
Entropy at 298.15 K (vibrations below 60 cm^-1 counted as 60): 528.2 J/(mol K)
Rotational constants (GHz): 1.058, 0.169, 0.157